# Conformers (calculated, isolated molecules, atoms numbered as in the SMILES, hydrogens last, ±0.1 kcal/mol)

## NCCC(=O)CB(O)O

conformer: shape, relative energy (kcal/mol)
- 1: H10-N1-C2-C3 154°; N1-C2-C3-C4 50°; C2-C3-C4-O5 39°; C3-C4-C6-B7 73°; C4-C6-B7-O8 175°; hydrogen bond O9-H···N1 1.86 Å, 0.00
- 2: H10-N1-C2-C3 87°; N1-C2-C3-C4 70°; C2-C3-C4-O5 44°; C3-C4-C6-B7 82°; C4-C6-B7-O8 171°; hydrogen bond O9-H···N1 1.85 Å, 0.74
- 3: H10-N1-C2-C3 153°; N1-C2-C3-C4 51°; C2-C3-C4-O5 38°; C3-C4-C6-B7 75°; C4-C6-B7-O8 173°; hydrogen bond O9-H···N1 1.88 Å, 2.76

19
NCCC(=O)CB(O)O conformer 1, 0.00 kcal/mol
N 0.8128 1.2940 -1.2975
C 0.0129 0.3266 -2.0702
C -0.5325 -0.7297 -1.1225
C -1.2051 -0.0668 0.0694
O -1.8631 0.9430 -0.0887
C -0.9372 -0.6580 1.4111
B 0.5342 -0.3418 1.9468
O 0.7889 -0.7615 3.2204
O 1.5187 0.2740 1.2559
H 1.5062 1.7348 -1.8856
H 0.2011 2.0290 -0.9636
H 0.6570 -0.1461 -2.8090
H -0.8079 0.8123 -2.5974
H 0.2700 -1.3818 -0.7774
H -1.2748 -1.3548 -1.6242
H -1.0213 -1.7476 1.3644
H -1.6641 -0.2894 2.1333
H 1.6851 -0.5379 3.4814
H 1.3193 0.6016 0.3533

19
NCCC(=O)CB(O)O conformer 2, 0.74 kcal/mol
N -0.1607 1.3659 -1.5165
C 1.2466 1.2653 -1.0947
C 1.3120 0.6217 0.2785
C 0.9313 -0.8529 0.1940
O 1.3816 -1.5372 -0.7011
C -0.0238 -1.3874 1.2092
B -1.5496 -1.0840 0.8561
O -2.4696 -1.7131 1.6448
O -1.9847 -0.2659 -0.1269
H -0.5676 2.2270 -1.1735
H -0.2295 1.3978 -2.5240
H 1.7672 0.6184 -1.7971
H 1.7467 2.2354 -1.0888
H 0.6686 1.1486 0.9852
H 2.3320 0.6663 0.6677
H 0.1727 -0.9445 2.1892
H 0.0977 -2.4667 1.2918
H -3.3624 -1.4836 1.3782
H -1.3086 0.1888 -0.6722

19
NCCC(=O)CB(O)O conformer 3, 2.76 kcal/mol
N 0.3427 0.8921 1.8365
C 1.3589 1.3670 0.8821
C 1.2003 0.6040 -0.4232
C -0.2466 0.6454 -0.8852
O -0.9078 1.6542 -0.7386
C -0.8185 -0.6209 -1.4306
B -1.1580 -1.6948 -0.2831
O -1.8236 -2.8388 -0.6265
O -0.8200 -1.5787 1.0130
H 0.6564 1.0179 2.7884
H -0.4967 1.4478 1.7266
H 2.3463 1.1732 1.2963
H 1.2734 2.4381 0.6998
H 1.5172 -0.4315 -0.2979
H 1.8166 1.0466 -1.2097
H -0.0935 -1.0936 -2.1007
H -1.7197 -0.3921 -2.0001
H -2.0502 -2.8784 -1.5543
H -0.3773 -0.7574 1.3071

## C=CC[C@@H]1C(=O)NC(=O)[C@H]1SC

- 1: C1-C2-C3-C4 -117°; C2-C3-C4-C5 -177°; C8-C10-S11-C12 -68°, 0.00
- 2: C1-C2-C3-C4 -107°; C2-C3-C4-C5 60°; C8-C10-S11-C12 -68°, 0.46
- 3: C1-C2-C3-C4 112°; C2-C3-C4-C5 59°; C8-C10-S11-C12 52°, 0.74
- 4: C1-C2-C3-C4 121°; C2-C3-C4-C5 -174°; C8-C10-S11-C12 -68°, 1.09
- 5: C1-C2-C3-C4 -119°; C2-C3-C4-C5 -179°; C8-C10-S11-C12 50°, 1.34

## C1CC[C@@H](NC[C@@H]2CCC[C@@H]3CCC[C@@H]3C2)SC1

- 1: C3-C4-N5-C6 -176°; C4-N5-C6-C7 176°; N5-C6-C7-C8 -64°; N5 on C4 equatorial, 0.00
- 2: C3-C4-N5-C6 -80°; C4-N5-C6-C7 -179°; N5-C6-C7-C8 -65°; N5 on C4 equatorial, 2.76
- 3: C3-C4-N5-C6 -82°; C4-N5-C6-C7 176°; N5-C6-C7-C8 63°; N5 on C4 equatorial, 3.11
- 4: C3-C4-N5-C6 46°; C4-N5-C6-C7 167°; N5-C6-C7-C8 -63°; N5 on C4 equatorial, 3.54
- 5: C3-C4-N5-C6 -76°; C4-N5-C6-C7 93°; N5-C6-C7-C8 -179°, 4.91